Heats of reaction, computed (isolated molecules, 298.15 K, ±3 kJ/mol)

reaction,type,ΔH (kJ/mol),ΔG (kJ/mol),log10 K
CC(C#N)N1CCCC(C=O)C1 + NO = CC(C#N)N1CCCC(C=NO)C1 + O,oxime formation,-53.2,-48.0,8.4
CC(C#N)N1CCCC(C=O)C1 + OO = CC(C#N)N1CCCC(C(=O)O)C1 + O,oxidation of the C(=O)-H group with hydrogen peroxide,-370.5,-363.8,63.7
CC(C#N)N1CCCC(C=O)C1 + [H][H] = CC(C#N)N1CCCC(CO)C1,hydrogenation of the C=O bond,-72.2,-32.7,5.7
CC(C#N)N1CCCC(C=O)C1 + CN = CN=CC1CCCN(C(C)C#N)C1 + O,imine formation with methylamine,-19.4,-14.4,2.5